Bond lengths and angles (calculated, gas phase, atoms numbered as in the SMILES, hydrogens last):

COC1=CC1

| bond | length (Å) |
| --- | --- |
| C1-O2 | 1.428 |
| O2-C3 | 1.326 |
| C3=C4 | 1.294 |
| C4-C5 | 1.540 |
| C5-C3 | 1.472 |
| C1-H6 | 1.084 |
| C1-H7 | 1.089 |
| C1-H8 | 1.089 |
| C4-H9 | 1.071 |
| C5-H10 | 1.087 |
| C5-H11 | 1.087 |

| angle | value (degrees) |
| --- | --- |
| C1-O2-C3 | 112.1 |
| O2-C3-C4 | 150.9 |
| O2-C3-C5 | 141.8 |
| C4-C3-C5 | 67.3 |
| C3-C4-C5 | 61.9 |
| C4-C5-C3 | 50.8 |

C[S@](=O)CC(=O)C[C@@H](O)S(C)(=O)=O

| bond | length (Å) |
| --- | --- |
| C1-S2 | 1.785 |
| S2=O3 | 1.497 |
| S2-C4 | 1.818 |
| C4-C5 | 1.522 |
| C5=O6 | 1.211 |
| C5-C7 | 1.509 |
| C7-C8 | 1.529 |
| C8-O9 | 1.398 |
| C8-S10 | 1.807 |
| S10-C11 | 1.763 |
| S10=O12 | 1.433 |
| S10=O13 | 1.435 |
| C1-H14 | 1.088 |
| C1-H15 | 1.086 |
| C1-H16 | 1.087 |
| C4-H17 | 1.088 |
| C4-H18 | 1.090 |
| C7-H19 | 1.089 |
| C7-H20 | 1.092 |
| C8-H21 | 1.093 |
| O9-H22 | 0.976 |
| C11-H23 | 1.087 |
| C11-H24 | 1.084 |
| C11-H25 | 1.087 |

| angle | value (degrees) |
| --- | --- |
| C1-S2-O3 | 105.6 |
| C1-S2-C4 | 100.0 |
| O3-S2-C4 | 107.2 |
| S2-C4-C5 | 114.1 |
| C4-C5-O6 | 119.7 |
| C4-C5-C7 | 118.4 |
| O6-C5-C7 | 121.9 |
| C5-C7-C8 | 111.9 |
| C7-C8-O9 | 113.6 |
| C7-C8-S10 | 106.6 |
| O9-C8-S10 | 107.8 |
| C8-S10-C11 | 102.9 |
| C8-S10-O12 | 108.2 |
| C8-S10-O13 | 106.9 |